A relaxed molecule, calculated positions (Å). Atoms in the order of the SMILES, hydrogens last

15
C6H6OS2
S -3.510 -0.982 -0.973
C -2.219 -0.576 -0.073
S -2.388 0.596 1.199
C -0.862 -1.237 -0.255
C 0.292 -0.308 -0.192
C 1.330 -0.168 0.673
C 2.096 0.950 0.208
C 1.460 1.400 -0.899
O 0.358 0.647 -1.159
H -1.092 0.653 1.552
H -0.890 -1.767 -1.206
H -0.745 -1.976 0.539
H 1.527 -0.790 1.530
H 2.993 1.356 0.639
H 1.650 2.204 -1.584

Bonds of each atom but hydrogen, with their lengths:
S1: C2 1.625
C2: S1 1.625, S3 1.738, C4 1.520
S3: C2 1.738, H10 1.344
C4: C2 1.520, C5 1.483, H11 1.089, H12 1.091
C5: C4 1.483, C6 1.358, O9 1.361
C6: C5 1.358, C7 1.433, H13 1.077
C7: C6 1.433, C8 1.354, H14 1.075
C8: C7 1.354, O9 1.360, H15 1.073
O9: C5 1.361, C8 1.360

Double bond: S1=C2
Aromatic bonds: C5:C6, C5:O9, C6:C7, C7:C8, C8:O9

SMILES: S=C(S)Cc1ccco1